Calculated enthalpies of isomers (isolated molecules, 298.15 K)

C11H14NO2P (±0.011 eV)

isomer	relative enthalpy (eV)
CP(C)COC(=O)/C=C\c1ccncc1	0.176
CP(C)COC(=O)/C=C/c1ccncc1	0.000

C11H15N (±0.02 eV)

isomer	relative enthalpy (eV)
C/C(=C/N(C)C)c1ccccc1	0.879
C=C[C@@H](N)CCc1ccccc1	0.548
C=CC[C@@H](N)Cc1ccccc1	0.477
C=CC[C@@H](N)c1ccc(C)cc1	0.437
C/C(=C\C(C)C)c1ccncc1	0.411
C/C(=C\c1ccncc1)C(C)C	0.409
C/C(=C/CN)c1ccc(C)cc1	0.401
CCCC(=N)c1ccc(C)cc1	0.000

C7H6F3NO3 (±0.01 eV)

isomer	relative enthalpy (eV)
O=[N+]([O-])/C=C/C=C\C=C\OC(F)(F)F	0.074
O=[N+]([O-])/C=C/C=C\C=C/OC(F)(F)F	0.061
O=[N+]([O-])/C=C/C=C/C=C/OC(F)(F)F	0.010
O=[N+]([O-])/C=C/C=C/C=C\OC(F)(F)F	0.000

C9H10ClNO (±0.01 eV)

isomer	relative enthalpy (eV)
ClC/C=C\OCc1ccncc1	0.017
ClC/C=C/OCc1ccncc1	0.000

C8H11F3O2 (±0.01 eV)

isomer	relative enthalpy (eV)
FC(F)(F)[C@@H]1CO[C@H]2CCCO[C@@H]21	0.259
FC(F)(F)[C@@H]1CO[C@@H]2CCCO[C@@H]12	0.168
FC(F)(F)[C@@H]1CO[C@@H]2CCCO[C@H]12	0.106
FC(F)(F)[C@@H]1CO[C@H]2CCCO[C@H]21	0.000

C12H15N3O3S (±0.013 eV)

isomer	relative enthalpy (eV)
O=C([C@@H]1CCNC1)S(=O)(=O)[C@@H]1CCc2ccnnc21	0.028
O=C([C@@H]1CCNC1)S(=O)(=O)[C@H]1CCc2ccnnc21	0.000

C13H20O3Si (±0.03 eV)

isomer	relative enthalpy (eV)
COc1ccc([C@@H](O)C(=O)C[Si](C)(C)C)cc1	0.644
C[Si](C)(C)CC(=O)C[C@@H](O)Oc1ccccc1	0.344
COc1ccc(C[C@@H](C(=O)O)[Si](C)(C)C)cc1	0.000

C11H20N5P (±0.03 eV)

isomer	relative enthalpy (eV)
C=CC[P@@](C)c1nnc(NN)nc1C(C)(C)C	1.927
C[C@@H](C[P@](C)c1nccnn1)N1CCCNC1	1.588
CC(C)NNc1nc2c(c(P(C)C)n1)CCN2	0.000